**Bonds broken and formed, computed (isolated molecules, 298.15 K, bond dissociation enthalpies in kJ/mol, ±2 kJ/mol)**

CC(C)C1=CCCC1 + Cl -> CC(C)(Cl)C1=CCCC1 + [H][H]; broken C-H in CC(C)C1=CCCC1 349.9, Cl-H in Cl 431.1; formed C-Cl in CC(C)(Cl)C1=CCCC1 298.9, H-H in [H][H] 435.4; ΔH 781.0 - 734.3 = 46.7 kJ/mol